Calculated electron affinities of radicals (gas phase, 298.15 K, ±0.5 kcal/mol)

{"radical": "[CH2]C(=O)CC(O)C(C)C", "anion": "[CH2-]C(=O)CC(O)C(C)C", "electron_affinity_kcal_per_mol": 54.8}
{"radical": "CC(=O)[CH]C(O)C(C)C", "anion": "CC(=O)[CH-]C(O)C(C)C", "electron_affinity_kcal_per_mol": 52.1}
{"radical": "CC(=O)CC([O])C(C)C", "anion": "CC(=O)CC([O-])C(C)C", "electron_affinity_kcal_per_mol": 57.8}
{"radical": "[CH2]C(=O)CC(O)C(N)=O", "anion": "[CH2-]C(=O)CC(O)C(N)=O", "electron_affinity_kcal_per_mol": 62.6}
{"radical": "CC(=O)[CH]C(O)C(N)=O", "anion": "CC(=O)[CH-]C(O)C(N)=O", "electron_affinity_kcal_per_mol": 58.6}
{"radical": "CC(=O)C[C](O)C(N)=O", "anion": "CC(=O)C[C-](O)C(N)=O", "electron_affinity_kcal_per_mol": 31.6}
{"radical": "CC(=O)CC([O])C(N)=O", "anion": "CC(=O)CC([O-])C(N)=O", "electron_affinity_kcal_per_mol": 68.2}
{"radical": "CC(=O)CC(O)C([NH])=O", "anion": "CC(=O)CC(O)C([NH-])=O", "electron_affinity_kcal_per_mol": 81.9}
{"radical": "[CH2]C(=O)CC(O)C=O", "anion": "[CH2-]C(=O)CC(O)C=O", "electron_affinity_kcal_per_mol": 60.1}
{"radical": "CC(=O)[CH]C(O)C=O", "anion": "CC(=O)[CH-]C(O)C=O", "electron_affinity_kcal_per_mol": 59.5}
{"radical": "CC(=O)C[C](O)C=O", "anion": "CC(=O)C[C-](O)C=O", "electron_affinity_kcal_per_mol": 41.5}
{"radical": "CC(=O)CC([O])C=O", "anion": "CC(=O)CC([O-])C=O", "electron_affinity_kcal_per_mol": 64.9}
{"radical": "[CH2]C(=O)CC(O)F", "anion": "[CH2-]C(=O)CC(O)F", "electron_affinity_kcal_per_mol": 59.9}
{"radical": "CC(=O)[CH]C(O)F", "anion": "CC(=O)[CH-]C(O)F", "electron_affinity_kcal_per_mol": 62.3}
{"radical": "CC(=O)CC([O])F", "anion": "CC(=O)CC([O-])F", "electron_affinity_kcal_per_mol": 72.0}
{"radical": "[CH2]C(=O)CC(O)O", "anion": "[CH2-]C(=O)CC(O)O", "electron_affinity_kcal_per_mol": 58.4}
{"radical": "CC(=O)[CH]C(O)O", "anion": "CC(=O)[CH-]C(O)O", "electron_affinity_kcal_per_mol": 58.2}
{"radical": "CC(=O)CC([O])O", "anion": "CC(=O)CC([O-])O", "electron_affinity_kcal_per_mol": 66.3}
{"radical": "[CH2]C(=O)CC(O)S", "anion": "[CH2-]C(=O)CC(O)S", "electron_affinity_kcal_per_mol": 59.7}
{"radical": "CC(=O)[CH]C(O)S", "anion": "CC(=O)[CH-]C(O)S", "electron_affinity_kcal_per_mol": 57.5}
{"radical": "CC(=O)CC(O)[S]", "anion": "CC(=O)CC(O)[S-]", "electron_affinity_kcal_per_mol": 61.7}
{"radical": "[CH2]C(=O)CC(O)S(C)=O", "anion": "[CH2-]C(=O)CC(O)S(C)=O", "electron_affinity_kcal_per_mol": 63.0}
{"radical": "CC(=O)[CH]C(O)S(C)=O", "anion": "CC(=O)[CH-]C(O)S(C)=O", "electron_affinity_kcal_per_mol": 62.8}
{"radical": "CC(=O)C[C](O)S(C)=O", "anion": "CC(=O)C[C-](O)S(C)=O", "electron_affinity_kcal_per_mol": 35.8}
{"radical": "[CH2]S(=O)C(O)CC(C)=O", "anion": "[CH2-]S(=O)C(O)CC(C)=O", "electron_affinity_kcal_per_mol": 53.3}
{"radical": "[CH2]C(=O)CC(O)[N+](=O)[O-]", "anion": "[CH2-]C(=O)CC(O)[N+](=O)[O-]", "electron_affinity_kcal_per_mol": 67.1}
{"radical": "CC(=O)[CH]C(O)[N+](=O)[O-]", "anion": "CC(=O)[CH-]C(O)[N+](=O)[O-]", "electron_affinity_kcal_per_mol": 72.0}